# Enthalpies of isomers, computed (isolated molecules, 298.15 K)

## C7H12O (±1.5 kJ/mol)

| isomer | relative enthalpy (kJ/mol) |
| --- | --- |
| CO[C@]12CC[C@H]1CC2 | 225 |
| C1C[C@@H]2CC[C@@H]2CO1 | 135 |
| C1CO[C@@H]2CC[C@@H]2C1 | 127 |
| C1CC[C@@H]2OC[C@@H]2C1 | 120 |
| OC[C@H]1C[C@@H]2C[C@@H]2C1 | 117 |
| C1C[C@@H]2COC[C@@H]2C1 | 57 |
| C1C[C@@H]2CCO[C@@H]2C1 | 46 |
| CC1CCC(=O)CC1 | 0 |

## C8H12N6O3S2 (±3 kJ/mol)

| isomer | relative enthalpy (kJ/mol) |
| --- | --- |
| NS(=O)(=O)[C@@H](Cc1nnns1)[C@H](CO)n1ccnc1 | 120 |
| CC(=O)N[C@@]1(NS(=O)(=O)c2ncncn2)CSCN1 | 0 |

## C9H13NO3 (±1 kJ/mol)

| isomer | relative enthalpy (kJ/mol) |
| --- | --- |
| C=C[C@H](C[C@H](C=C)C(C)=O)[N+](=O)[O-] | 4 |
| C=C[C@@H](C[C@H](C=C)[N+](=O)[O-])C(C)=O | 0 |

## C6H9NO2 (±0.8 kJ/mol)

| isomer | relative enthalpy (kJ/mol) |
| --- | --- |
| NC(=O)[C@@H]1C[C@@H]1[C@@H]1CO1 | 10 |
| NC(=O)[C@@H]1C[C@@H]1[C@H]1CO1 | 8 |
| NC(=O)[C@@H]1C[C@H]1[C@@H]1CO1 | 1 |
| NC(=O)[C@@H]1C[C@H]1[C@H]1CO1 | 0 |

## C9H10O3S (±1 kJ/mol)

| isomer | relative enthalpy (kJ/mol) |
| --- | --- |
| C#COC(=O)[C@@]1(S)CC[C@@H]1C(C)=O | 0 |
| C#COC(=O)[C@@]1(S)CC[C@H]1C(C)=O | 0 |

## C7H10OS (±0.8 kJ/mol)

| isomer | relative enthalpy (kJ/mol) |
| --- | --- |
| C#C[C@@H]1CO[C@@H](SC)C1 | 2 |
| C#C[C@@H]1CO[C@H](SC)C1 | 0 |

## C7H7F3O4 (±1 kJ/mol)

| isomer | relative enthalpy (kJ/mol) |
| --- | --- |
| COC(=O)[C@@H]1C[C@H](C(F)(F)F)C(=O)O1 | 5 |
| COC(=O)[C@@H]1C[C@@H](C(F)(F)F)C(=O)O1 | 0 |

## C11H20O4S (±1.1 kJ/mol)

| isomer | relative enthalpy (kJ/mol) |
| --- | --- |
| CCO[C@@]12CCC[C@H]1O[C@@H](S(C)(=O)=O)CC2 | 15 |
| CCO[C@@]12CCC[C@H]1O[C@H](S(C)(=O)=O)CC2 | 10 |
| CCO[C@@]12CCC[C@@H]1O[C@@H](S(C)(=O)=O)CC2 | 3 |
| CCO[C@@]12CCC[C@@H]1O[C@H](S(C)(=O)=O)CC2 | 0 |